## Conformers of C#Cc1cc(Cc2ccc(/N=C/c3ccncc3)cc2)ns1, calculated (isolated molecules, atoms numbered as in the SMILES, hydrogens last, ±0.1 kcal/mol)

{"conformer": "1", "shape": "C4-C5-C6-C7 66°; C5-C6-C7-C8 -117°; C9-C10-N11-C12 143°; N11-C12-C13-C14 180°", "relative_energy_kcal_per_mol": 0.00}
{"conformer": "2", "shape": "C4-C5-C6-C7 -63°; C5-C6-C7-C8 115°; C9-C10-N11-C12 -141°; N11-C12-C13-C14 0°", "relative_energy_kcal_per_mol": 0.01}
{"conformer": "3", "shape": "C4-C5-C6-C7 67°; C5-C6-C7-C8 73°; C9-C10-N11-C12 43°; N11-C12-C13-C14 3°", "relative_energy_kcal_per_mol": 0.11}
{"conformer": "4", "shape": "C4-C5-C6-C7 -62°; C5-C6-C7-C8 103°; C9-C10-N11-C12 -44°; N11-C12-C13-C14 -3°", "relative_energy_kcal_per_mol": 0.19}